**Electron affinities of radicals, calculated (gas phase, 298.15 K, ±2 kJ/mol)**

radical	anion	electron affinity (kJ/mol)
[NH]Cc1ccc(-c2ccc(F)cc2)o1	[NH-]Cc1ccc(-c2ccc(F)cc2)o1	117